**Calculated reaction energies (isolated molecules, 298.15 K, machine-learned potential, ±0.5 kcal/mol)**

reaction: type, heat of reaction (kcal/mol)
- OCC(Cl)c1nnno1 + Cl ⇌ OCCc1nnno1 + ClCl: reverse of the chlorination of a saturated carbon, 23.1
- C=Cc1nnno1 + O ⇌ OCCc1nnno1: reverse of the loss of water, -10.4
- CC1NC(=O)C1Cl + Cl ⇌ CC1CC(=O)N1 + ClCl: reverse of the chlorination of a saturated carbon, 26.5
- CC1(Cl)CC(=O)N1 + Cl ⇌ CC1CC(=O)N1 + ClCl: reverse of the chlorination of a saturated carbon, 32.4
- O=[N+]([O-])CCCl + Cl ⇌ CC[N+](=O)[O-] + ClCl: reverse of the chlorination of a saturated carbon, 25.7
- CC + C[N+](=O)[O-] ⇌ CC[N+](=O)[O-] + C: reverse of the exchange of groups with methane, -4.7
- [N-]=[N+]=NC=COCCl + Cl ⇌ COC=CN=[N+]=[N-] + ClCl: reverse of the chlorination of a saturated carbon, 29.4
- COC(Cl)CN=[N+]=[N-] ⇌ COC=CN=[N+]=[N-] + Cl: reverse of the addition of hydrogen chloride to the C=C bond, 16.4
- CSCc1cnoc1Cl + Cl ⇌ CSCc1cnoc1 + ClCl: reverse of the chlorination of the aromatic ring, 26.9
- CSCc1conc1Cl + Cl ⇌ CSCc1cnoc1 + ClCl: reverse of the chlorination of the aromatic ring, 26.6
- O=[N+]([O-])c1ncn(CCO)n1 + O ⇌ OCCn1cncn1 + O[N+](=O)[O-]: reverse of the nitration of the aromatic ring with nitric acid, 21.7
- O=CCn1cncn1 + [H][H] ⇌ OCCn1cncn1: reverse of the loss of hydrogen from the alcohol, -22.4